## Computed proton affinities (isolated molecules, 298.15 K, from a machine-learned potential, ±0.5 kcal/mol)

### NCCC(=NO)C1CC1

| ion formed | atom | proton affinity (kcal/mol) |
| --- | --- | --- |
| [NH3+]CCC(=NO)C1CC1 | N | 229.9 |
| NCCC(=[NH+]O)C1CC1 | N | 228.6 |

### C=CCOC(=O)OCO

| ion formed | atom | proton affinity (kcal/mol) |
| --- | --- | --- |
| C=CCOC(=[OH+])OCO | O | 199.0 |
| C=CC[OH+]C(=O)OCO | O | 179.1 |

### N#CCC(O)CS

| ion formed | atom | proton affinity (kcal/mol) |
| --- | --- | --- |
| [NH+]#CCC(O)CS | N | 191.2 |
| N#CCC(O)C[SH2+] | S | 185.4 |
| N#CCC([OH2+])CS | O | 183.7 |

### CC=NC(=O)CC1CO1

| ion formed | atom | proton affinity (kcal/mol) |
| --- | --- | --- |
| CC=[NH+]C(=O)CC1CO1 | N | 221.6 |
| CC=NC(=[OH+])CC1CO1 | O | 213.1 |

### N#CCCC1CCC1

| ion formed | atom | proton affinity (kcal/mol) |
| --- | --- | --- |
| [NH+]#CCCC1CCC1 | N | 192.4 |

### CC(C)c1cncs1

| ion formed | atom | proton affinity (kcal/mol) |
| --- | --- | --- |
| CC(C)c1c[nH+]cs1 | N | 221.6 |